Reaction thermochemistry, calculated (gas phase, 298.15 K, machine-learned potential, ±0.02 eV):

{"reaction": "N#CCC1CS1 + ClCl (chlorine) ⇌ N#CC(Cl)C1CS1 + Cl (hydrogen chloride)", "heat_of_reaction_ev": -1.023}
{"reaction": "N#CCC1CS1 + C (methane) ⇌ CC#N (acetonitrile) + CC1CS1", "heat_of_reaction_ev": 0.012}